# Computed bond dissociation enthalpy by substituent (isolated molecules, 298.15 K, ±0.5 kcal/mol)

{"substituent": "cyano", "molecule": "N#CCC(F)C(F)F", "product": "N#C[CH]C(F)C(F)F + [H]", "bond_dissociation_enthalpy_kcal_per_mol": 95.4}
{"substituent": "carboxy", "molecule": "O=C(O)CC(F)C(F)F", "product": "O=C(O)[CH]C(F)C(F)F + [H]", "bond_dissociation_enthalpy_kcal_per_mol": 97.7}
{"substituent": "methoxycarbonyl", "molecule": "COC(=O)CC(F)C(F)F", "product": "COC(=O)[CH]C(F)C(F)F + [H]", "bond_dissociation_enthalpy_kcal_per_mol": 98.7}
{"substituent": "fluoro", "molecule": "FCC(F)C(F)F", "product": "F[CH]C(F)C(F)F + [H]", "bond_dissociation_enthalpy_kcal_per_mol": 100.2}
{"substituent": "isopropyl", "molecule": "CC(C)CC(F)C(F)F", "product": "CC(C)[CH]C(F)C(F)F + [H]", "bond_dissociation_enthalpy_kcal_per_mol": 100.7}
{"substituent": "H", "molecule": "CC(F)C(F)F", "product": "[CH2]C(F)C(F)F + [H]", "bond_dissociation_enthalpy_kcal_per_mol": 103.7}

{"substituent": "dimethylamino", "molecule": "CN(C)CC(N)CF", "product": "CN(C)CC([NH])CF + [H]", "bond_dissociation_enthalpy_kcal_per_mol": 100.7}
{"substituent": "acetamido", "molecule": "CC(=O)NCC(N)CF", "product": "CC(=O)NCC([NH])CF + [H]", "bond_dissociation_enthalpy_kcal_per_mol": 100.8}
{"substituent": "amino", "molecule": "NCC(N)CF", "product": "[NH]C(CN)CF + [H]", "bond_dissociation_enthalpy_kcal_per_mol": 100.8}
{"substituent": "ethyl", "molecule": "CCCC(N)CF", "product": "CCCC([NH])CF + [H]", "bond_dissociation_enthalpy_kcal_per_mol": 101.0}
{"substituent": "methoxycarbonyl", "molecule": "COC(=O)CC(N)CF", "product": "COC(=O)CC([NH])CF + [H]", "bond_dissociation_enthalpy_kcal_per_mol": 101.6}
{"substituent": "hydroxymethyl", "molecule": "NC(CF)CCO", "product": "[NH]C(CF)CCO + [H]", "bond_dissociation_enthalpy_kcal_per_mol": 101.7}
{"substituent": "bromo", "molecule": "NC(CF)CBr", "product": "[NH]C(CF)CBr + [H]", "bond_dissociation_enthalpy_kcal_per_mol": 101.7}
{"substituent": "carboxy", "molecule": "NC(CF)CC(=O)O", "product": "[NH]C(CF)CC(=O)O + [H]", "bond_dissociation_enthalpy_kcal_per_mol": 101.7}
{"substituent": "cyclopropyl", "molecule": "NC(CF)CC1CC1", "product": "[NH]C(CF)CC1CC1 + [H]", "bond_dissociation_enthalpy_kcal_per_mol": 101.7}
{"substituent": "acetoxy", "molecule": "CC(=O)OCC(N)CF", "product": "CC(=O)OCC([NH])CF + [H]", "bond_dissociation_enthalpy_kcal_per_mol": 101.8}
{"substituent": "mercapto", "molecule": "NC(CF)CS", "product": "[NH]C(CF)CS + [H]", "bond_dissociation_enthalpy_kcal_per_mol": 101.9}
{"substituent": "acetyl", "molecule": "CC(=O)CC(N)CF", "product": "CC(=O)CC([NH])CF + [H]", "bond_dissociation_enthalpy_kcal_per_mol": 102.7}